**Heats of reaction, calculated (isolated molecules, 298.15 K, ±0.04 eV)**

reaction	type	ΔH (eV)
N#Cc1c(OC(=O)CCl)cccc1C(F)(F)F + Cl (hydrogen chloride) -> CC(=O)Oc1cccc(C(F)(F)F)c1C#N + ClCl (chlorine)	reverse of the chlorination of a saturated carbon	0.946
CC(=O)Oc1ccc(Cl)c(C(F)(F)F)c1C(N)=O + Cl (hydrogen chloride) -> CC(=O)Oc1cccc(C(F)(F)F)c1C(N)=O + ClCl (chlorine)	reverse of the chlorination of the aromatic ring	1.019
CC(=O)Oc1cc([N+](=O)[O-])cc(F)c1O + O (water) -> CC(=O)Oc1cccc(F)c1O + O[N+](=O)[O-] (nitric acid)	reverse of the nitration of the aromatic ring with nitric acid	1.277